Computed conformers of C#CCCCCNC(C)=O (isolated molecules, atoms numbered as in the SMILES, hydrogens last, from a machine-learned potential, ±0.1 kcal/mol)

conformer: shape | energy above the lowest (kcal/mol)
- 1: C2-C3-C4-C5 63°; C3-C4-C5-C6 -179°; C4-C5-C6-N7 63°; C5-C6-N7-C8 -99°; C6-N7-C8-C9 177° | 0.00
- 2: C2-C3-C4-C5 64°; C3-C4-C5-C6 -178°; C4-C5-C6-N7 -61°; C5-C6-N7-C8 -80°; C6-N7-C8-C9 180° | 0.42
- 3: C2-C3-C4-C5 -55°; C3-C4-C5-C6 -59°; C4-C5-C6-N7 -173°; C5-C6-N7-C8 79°; C6-N7-C8-C9 -176° | 0.45
- 4: C2-C3-C4-C5 -178°; C3-C4-C5-C6 -179°; C4-C5-C6-N7 179°; C5-C6-N7-C8 -79°; C6-N7-C8-C9 176° | 0.52
- 5: C2-C3-C4-C5 -64°; C3-C4-C5-C6 178°; C4-C5-C6-N7 -65°; C5-C6-N7-C8 -83°; C6-N7-C8-C9 177° | 0.69